# Enthalpies of homolysis (calculated, isolated molecules, 298.15 K, some bonds left out, from a machine-learned potential, ±0.6 kcal/mol)

## CN(C)CC(N)(C#N)CC#N

{"bond": "C-C", "radicals_formed": "CN(C)C[C](N)C#N + [CH2]C#N", "enthalpy_of_homolysis_kcal_per_mol": 63.1}
{"bond": "C-C", "radicals_formed": "[CH2]N(C)C + N#CC[C](N)C#N", "enthalpy_of_homolysis_kcal_per_mol": 66.7}
{"bond": "C-N", "radicals_formed": "[CH3] (methyl radical) + C[N]CC(N)(C#N)CC#N", "enthalpy_of_homolysis_kcal_per_mol": 77.9}
{"bond": "C-N", "radicals_formed": "CN(C)C[C](C#N)CC#N + [NH2] (amino radical)", "enthalpy_of_homolysis_kcal_per_mol": 78.3}
{"bond": "C-N", "radicals_formed": "C[N]C + [CH2]C(N)(C#N)CC#N", "enthalpy_of_homolysis_kcal_per_mol": 81.9}
{"bond": "C-H", "radicals_formed": "[CH2]N(C)CC(N)(C#N)CC#N + [H] (hydrogen atom)", "enthalpy_of_homolysis_kcal_per_mol": 92.7}
{"bond": "C-H", "radicals_formed": "CN(C)[CH]C(N)(C#N)CC#N + [H] (hydrogen atom)", "enthalpy_of_homolysis_kcal_per_mol": 93.3}
{"bond": "C-H", "radicals_formed": "CN(C)CC(N)(C#N)[CH]C#N + [H] (hydrogen atom)", "enthalpy_of_homolysis_kcal_per_mol": 95.1}
{"bond": "N-H", "radicals_formed": "CN(C)CC([NH])(C#N)CC#N + [H] (hydrogen atom)", "enthalpy_of_homolysis_kcal_per_mol": 104.7}
{"bond": "C-C", "radicals_formed": "CN(C)C[C](N)CC#N + [C]#N", "enthalpy_of_homolysis_kcal_per_mol": 107.9}
{"bond": "C-C", "radicals_formed": "[CH2]C(N)(C#N)CN(C)C + [C]#N", "enthalpy_of_homolysis_kcal_per_mol": 120.0}

## CC(C)(C)c1ccc(C(=O)OO)cc1

{"bond": "O-O", "radicals_formed": "CC(C)(C)c1ccc(C([O])=O)cc1 + [OH] (hydroxyl radical)", "enthalpy_of_homolysis_kcal_per_mol": 45.3}
{"bond": "C-C", "radicals_formed": "[CH3] (methyl radical) + C[C](C)c1ccc(C(=O)OO)cc1", "enthalpy_of_homolysis_kcal_per_mol": 74.8}
{"bond": "C-O", "radicals_formed": "CC(C)(C)c1ccc([C]=O)cc1 + [O]O", "enthalpy_of_homolysis_kcal_per_mol": 82.4}
{"bond": "O-H", "radicals_formed": "CC(C)(C)c1ccc(C(=O)O[O])cc1 + [H] (hydrogen atom)", "enthalpy_of_homolysis_kcal_per_mol": 97.1}
{"bond": "C-C", "radicals_formed": "C[C](C)C (tert-butyl radical) + O=C(OO)c1cc[c]cc1", "enthalpy_of_homolysis_kcal_per_mol": 99.2}
{"bond": "C-H", "radicals_formed": "[CH2]C(C)(C)c1ccc(C(=O)OO)cc1 + [H] (hydrogen atom)", "enthalpy_of_homolysis_kcal_per_mol": 102.5}
{"bond": "C-H", "radicals_formed": "CC(C)(C)c1[c]cc(C(=O)OO)cc1 + [H] (hydrogen atom)", "enthalpy_of_homolysis_kcal_per_mol": 111.9}
{"bond": "C-H", "radicals_formed": "CC(C)(C)c1c[c]c(C(=O)OO)cc1 + [H] (hydrogen atom)", "enthalpy_of_homolysis_kcal_per_mol": 113.6}